Calculated electron affinities of radicals (gas phase, 298.15 K, ±1.9 kJ/mol)

radical	anion	electron affinity (kJ/mol)
CC(CC[O])CN(C)C	CC(CC[O-])CN(C)C	181.2
CC(CC[O])C[N+](=O)[O-]	CC(CC[O-])C[N+](=O)[O-]	242.9
CC([CH]C#N)CCl	CC([CH-]C#N)CCl	181.2
CC([CH]C(N)=O)CCl	CC([CH-]C(N)=O)CCl	186.0
CC(CCl)CC([NH])=O	CC(CCl)CC([NH-])=O	297.7
CC(CCl)CC[O]	CC(CCl)CC[O-]	216.2